Computed enthalpies of homolysis of CC(C)(C)CNc1cccc(C#N)c1 (gas phase, 298.15 K, ±0.6 kcal/mol)

{"bond": "C-N", "radicals_formed": "[CH2]C(C)(C)C + N#Cc1cccc([NH])c1", "enthalpy_of_homolysis_kcal_per_mol": 76.0}
{"bond": "C-C", "radicals_formed": "C[C](C)C + [CH2]Nc1cccc(C#N)c1", "enthalpy_of_homolysis_kcal_per_mol": 78.7}
{"bond": "C-C", "radicals_formed": "[CH3] + C[C](C)CNc1cccc(C#N)c1", "enthalpy_of_homolysis_kcal_per_mol": 87.5}
{"bond": "N-H", "radicals_formed": "CC(C)(C)C[N]c1cccc(C#N)c1 + [H]", "enthalpy_of_homolysis_kcal_per_mol": 88.8}
{"bond": "C-H", "radicals_formed": "CC(C)(C)[CH]Nc1cccc(C#N)c1 + [H]", "enthalpy_of_homolysis_kcal_per_mol": 91.7}
{"bond": "C-N", "radicals_formed": "CC(C)(C)C[NH] + N#Cc1c[c]ccc1", "enthalpy_of_homolysis_kcal_per_mol": 101.1}
{"bond": "C-H", "radicals_formed": "[CH2]C(C)(C)CNc1cccc(C#N)c1 + [H]", "enthalpy_of_homolysis_kcal_per_mol": 101.2}
{"bond": "C-H", "radicals_formed": "CC(C)(C)CNc1[c]ccc(C#N)c1 + [H]", "enthalpy_of_homolysis_kcal_per_mol": 112.7}
{"bond": "C-H", "radicals_formed": "CC(C)(C)CNc1c[c]cc(C#N)c1 + [H]", "enthalpy_of_homolysis_kcal_per_mol": 113.0}
{"bond": "C-H", "radicals_formed": "CC(C)(C)CNc1[c]c(C#N)ccc1 + [H]", "enthalpy_of_homolysis_kcal_per_mol": 114.0}
{"bond": "C-H", "radicals_formed": "CC(C)(C)CNc1cc[c]c(C#N)c1 + [H]", "enthalpy_of_homolysis_kcal_per_mol": 115.5}
{"bond": "C-C", "radicals_formed": "CC(C)(C)CNc1c[c]ccc1 + [C]#N", "enthalpy_of_homolysis_kcal_per_mol": 134.4}